Bond dissociation enthalpies, computed (gas phase, 298.15 K, machine-learned potential, ±2 kJ/mol):

**CN=C(CC(F)(F)F)OC(F)(F)F**

bond: radicals formed | bond dissociation enthalpy (kJ/mol)
C-N: [CH3] + [N]=C(CC(F)(F)F)OC(F)(F)F | 342.6
C-O: CN=C([O])CC(F)(F)F + F[C](F)F | 351.6
C-C: [CH2]C(=NC)OC(F)(F)F + F[C](F)F | 372.3
C-H: [CH2]N=C(CC(F)(F)F)OC(F)(F)F + [H] | 376.6
C-C: CN=[C]OC(F)(F)F + [CH2]C(F)(F)F | 386.4
C-H: CN=C([CH]C(F)(F)F)OC(F)(F)F + [H] | 403.2
C-O: CN=[C]CC(F)(F)F + [O]C(F)(F)F | 414.0
C-F: CN=C(CC(F)(F)F)O[C](F)F + [F] | 530.2
C-F: CN=C(C[C](F)F)OC(F)(F)F + [F] | 532.5

**NC1CCCC(C2CC2)N1**

C-N: [NH2] + [CH]1CCCC(C2CC2)N1 | 340.1
C-H: N[C]1CCCC(C2CC2)N1 + [H] | 372.6
C-H: NC1CCC[C](C2CC2)N1 + [H] | 375.8
C-C: NC1CCC[CH]N1 + [CH]1CC1 | 381.6
N-H: NC1CCCC(C2CC2)[N]1 + [H] | 391.4
C-H: NC1C[CH]CC(C2CC2)N1 + [H] | 412.9
C-H: NC1CC[CH]C(C2CC2)N1 + [H] | 414.5
N-H: [NH]C1CCCC(C2CC2)N1 + [H] | 418.0
C-H: NC1[CH]CCC(C2CC2)N1 + [H] | 420.8
C-H: NC1CCCC([C]2CC2)N1 + [H] | 443.3
C-H: NC1CCCC(C2[CH]C2)N1 + [H] | 448.2

**COC(=O)N1CCC(O)CC1**

C-O: [CH3] + [O]C(=O)N1CCC(O)CC1 | 354.1
C-H: COC(=O)N1[CH]CC(O)CC1 + [H] | 390.0
C-H: COC(=O)N1CC[C](O)CC1 + [H] | 392.9
C-O: COC(=O)N1CC[CH]CC1 + [OH] | 399.3
C-N: CO[C]=O + OC1CC[N]CC1 | 407.0
C-O: C[O] + O=[C]N1CCC(O)CC1 | 407.5
C-H: [CH2]OC(=O)N1CCC(O)CC1 + [H] | 413.9
C-H: COC(=O)N1C[CH]C(O)CC1 + [H] | 422.5
O-H: COC(=O)N1CCC([O])CC1 + [H] | 443.0

**COC(CCN)=NCSC**

C-S: [CH2]N=C(CCN)OC + C[S] | 265.9
C-O: [CH3] + CSCN=C([O])CCN | 303.9
C-N: COC(=[N])CCN + [CH2]SC | 306.2
C-S: COC(CCN)=NC[S] + [CH3] | 311.6
C-C: [CH2]C(=NCSC)OC + [CH2]N | 321.2
C-H: COC(CCN)=N[CH]SC + [H] | 354.6
C-N: [CH2]CC(=NCSC)OC + [NH2] | 364.6
C-H: COC(C[CH]N)=NCSC + [H] | 389.0
C-H: COC([CH]CN)=NCSC + [H] | 391.9
C-H: [CH2]SCN=C(CCN)OC + [H] | 395.1
C-C: CO[C]=NCSC + [CH2]CN | 402.1
C-O: C[O] + CSCN=[C]CCN | 403.7
C-H: [CH2]OC(CCN)=NCSC + [H] | 418.5
N-H: COC(CC[NH])=NCSC + [H] | 418.5